Bond dissociation enthalpies (calculated, gas phase, 298.15 K, some bonds left out, ±0.5 kcal/mol):

**CNC1CNC(C(=O)OC)C1**

bond: radicals formed | bond dissociation enthalpy (kcal/mol)
C-N: [CH3] + COC(=O)C1CC([NH])CN1 | 80.9
C-N: C[NH] + COC(=O)C1C[CH]CN1 | 81.9
C-C: CNC1C[CH]NC1 + CO[C]=O | 86.7
C-O: CNC1CNC([C]=O)C1 + C[O] | 100.0
C-H: [CH2]NC1CNC(C(=O)OC)C1 + [H] | 93.3
N-H: C[N]C1CNC(C(=O)OC)C1 + [H] | 94.7
C-H: CN[C]1CNC(C(=O)OC)C1 + [H] | 91.2
C-H: CNC1[CH]NC(C(=O)OC)C1 + [H] | 90.4
N-H: CNC1C[N]C(C(=O)OC)C1 + [H] | 95.0
C-H: CNC1CN[C](C(=O)OC)C1 + [H] | 78.2
C-H: [CH2]OC(=O)C1CC(NC)CN1 + [H] | 99.2
C-H: CNC1[CH]C(C(=O)OC)NC1 + [H] | 98.5

**C=COC(=O)CC=O**

C-O: [CH]=C + [O]C(=O)CC=O | 101.9
C-O: C=C[O] + O=[C]CC=O | 76.1
C-C: C=CO[C]=O + [CH2]C=O | 84.3
C-C: [CH2]C(=O)OC=C + [CH]=O | 77.1
C-H: [CH]=COC(=O)CC=O + [H] | 114.3
C-H: C=[C]OC(=O)CC=O + [H] | 113.3
C-H: C=COC(=O)[CH]C=O + [H] | 90.6
C-H: C=COC(=O)C[C]=O + [H] | 90.0

**C=CSC(C=C)c1ccco1**

C-S: [CH]=C + C=CC([S])c1ccco1 | 86.3
C-S: C=C[S] + C=C[CH]c1ccco1 | 42.5
C-C: C=CS[CH]c1ccco1 + [CH]=C | 82.1
C-C: C=C[CH]SC=C + [c]1ccco1 | 92.5
C-H: [CH]=CSC(C=C)c1ccco1 + [H] | 111.2
C-H: C=[C]SC(C=C)c1ccco1 + [H] | 103.9
C-H: C=CS[C](C=C)c1ccco1 + [H] | 73.1
C-H: C=[C]C(SC=C)c1ccco1 + [H] | 108.1
C-H: [CH]=CC(SC=C)c1ccco1 + [H] | 111.7
C-H: C=CSC(C=C)c1[c]cco1 + [H] | 120.5
C-H: C=CSC(C=C)c1c[c]co1 + [H] | 120.3
C-H: C=CSC(C=C)c1cc[c]o1 + [H] | 120.3

**CS(=O)(=O)c1cc(C#N)cc(C(=O)O)n1**

C-S: [CH3] + N#Cc1cc(C(=O)O)nc([S](=O)=O)c1 | 73.6
C-S: C[S](=O)=O + N#Cc1c[c]nc(C(=O)O)c1 | 75.2
C-C: CS(=O)(=O)c1c[c]cc(C(=O)O)n1 + [C]#N | 128.4
C-C: CS(=O)(=O)c1cc(C#N)c[c]n1 + O=[C]O | 100.7
C-O: CS(=O)(=O)c1cc(C#N)cc([C]=O)n1 + [OH] | 111.6
C-H: [CH2]S(=O)(=O)c1cc(C#N)cc(C(=O)O)n1 + [H] | 104.9
C-H: CS(=O)(=O)c1[c]c(C#N)cc(C(=O)O)n1 + [H] | 118.5
C-H: CS(=O)(=O)c1cc(C#N)[c]c(C(=O)O)n1 + [H] | 118.3
O-H: CS(=O)(=O)c1cc(C#N)cc(C([O])=O)n1 + [H] | 112.3